Geometry, calculated (isolated molecules, Å, at the energy minimum):

24
C9H12O2S
O -0.3938 1.8348 -2.1653
H 1.5854 0.6889 0.2880
H 1.0062 1.3710 -4.4291
H -1.8358 -2.2783 4.3343
C -1.5032 -1.8121 3.4188
H -1.8707 -2.0307 0.0452
C 0.8157 1.4016 -1.5966
C -0.6205 -0.7445 3.4572
H 0.2223 1.8397 0.4050
C 1.9250 0.9450 -4.0360
C -0.1832 -0.1326 2.2821
H 2.3274 0.2318 -4.7506
H -0.2604 -0.3733 4.4062
C -0.6456 -0.6061 1.0589
C 0.6317 0.9919 -0.1505
H -1.0159 1.1054 -2.0735
H -2.6449 -3.1100 2.1398
C -1.5329 -1.6812 1.0102
H 1.4916 2.2555 -1.6374
H 2.6585 1.7298 -3.8631
C -1.9571 -2.2775 2.1853
H 0.5040 0.6971 2.3375
O -0.2865 -0.0844 -0.1488
S 1.5826 0.0383 -2.5175

Structure: CS[C@@H](O)COc1ccccc1